Calculated positions (Å), a relaxed molecule. Atoms in the order of the SMILES, hydrogens last

atom x y z
C1 -1.27 0.74 -2.15
C2 -0.98 -0.02 -1.10
C3 0.15 0.22 -0.16
C4 1.13 -0.95 -0.07
O5 1.75 -0.85 1.21
C6 0.97 -0.13 2.06
O7 1.27 0.05 3.20
C8 -0.25 0.35 1.31
H9 -2.10 0.52 -2.80
H10 -0.67 1.62 -2.39
H11 -1.60 -0.89 -0.88
H12 0.69 1.12 -0.46
H13 1.91 -0.92 -0.83
H14 0.61 -1.90 -0.14
H15 -0.53 1.35 1.63
H16 -1.08 -0.33 1.56

Bonds of each atom but hydrogen, with their lengths:
C1: C2 1.33, H9 1.08, H10 1.09
C2: C1 1.33, C3 1.49, H11 1.09
C3: C2 1.49, C4 1.53, C8 1.53, H12 1.09
C4: C3 1.53, O5 1.43, H13 1.09, H14 1.09
O5: C4 1.43, C6 1.36
C6: O5 1.36, O7 1.19, C8 1.51
O7: C6 1.19
C8: C3 1.53, C6 1.51, H15 1.09, H16 1.10

Double bonds: C1=C2, C6=O7

SMILES: C=C[C@@H]1COC(=O)C1